# Isomers (calculated, isolated molecules, 298.15 K, ±0.012 eV)

## C15H23N5O2S2

isomer: ΔH relative to the lowest isomer listed (eV)
- O=S(=O)(N[C@H]1CCc2cnncc2NC1)[C@H]1CC[C@H]2CSCN[C@@H]21: 0.000
- O=S(=O)(N[C@H]1CCc2cnncc2NC1)[C@H]1CC[C@H]2CSCN[C@H]21: 0.025
- O=S(=O)(N[C@H]1CCc2cnncc2NC1)[C@@H]1CC[C@H]2CSCN[C@@H]21: 0.067
- O=S(=O)(N[C@H]1CCc2cnncc2NC1)[C@H]1CC[C@@H]2CSCN[C@@H]21: 0.081

## C9H14O3S

- C[S@](=O)COC(=O)/C=C/C1CCC1: 0.000
- C[S@](=O)COC(=O)/C=C\C1CCC1: 0.068